Geometry of C[C@]12CC[C@H]1SCO2, C6H10OS (computed, isolated molecules, Å, at the energy minimum)

18
C6H10OS
H 1.424 0.094 1.976
C -1.190 -0.966 0.807
C -0.150 0.395 -2.133
H 0.765 -1.942 0.229
H -1.147 0.833 -2.065
O 0.706 0.912 -1.154
C 0.040 -1.200 -0.097
H -1.641 1.039 -0.002
H 1.714 1.636 1.160
H -2.133 -1.349 0.428
S -0.249 -1.412 -1.862
C 0.433 0.300 0.089
H -1.026 -1.347 1.814
H 0.278 0.594 -3.111
C -0.965 0.560 0.704
H -0.967 1.127 1.633
H 2.512 0.164 0.577
C 1.595 0.564 1.007

Rotational constants (GHz): 2.617, 1.788, 1.427